Conformers (computed, gas phase, atoms numbered as in the SMILES, hydrogens last, from a machine-learned potential, ±0.4 kJ/mol)

**C[S@](=O)[C@@H](Nc1ccc([N+](=O)[O-])cc1)C(=O)O**

conformer,shape,energy above the lowest (kJ/mol)
1,C1-S2-C4-N5 -68°; S2-C4-N5-C6 -90°; C4-N5-C6-C7 -159°; C8-C9-N10-O11 180°; S2-C4-C15-O16 -132°; hydrogen bond N5-H···O16 2.11 Å; hydrogen bond O17-H···O3 1.70 Å,0.0
2,C1-S2-C4-N5 149°; S2-C4-N5-C6 -155°; C4-N5-C6-C7 155°; C8-C9-N10-O11 -179°; S2-C4-C15-O16 78°; hydrogen bond N5-H···O3 2.09 Å,21.0
3,C1-S2-C4-N5 -73°; S2-C4-N5-C6 -89°; C4-N5-C6-C7 -161°; C8-C9-N10-O11 -180°; S2-C4-C15-O16 -105°,21.4
4,C1-S2-C4-N5 76°; S2-C4-N5-C6 179°; C4-N5-C6-C7 17°; C8-C9-N10-O11 0°; S2-C4-C15-O16 88°; hydrogen bond N5-H···O3 2.12 Å,22.3
5,C1-S2-C4-N5 74°; S2-C4-N5-C6 -178°; C4-N5-C6-C7 20°; C8-C9-N10-O11 -179°; S2-C4-C15-O16 -101°; hydrogen bond N5-H···O3 2.17 Å,22.3

**C[S@](=O)N[C@@H](C(=O)O)c1ccc(C#N)cc1**

conformer,shape,energy above the lowest (kJ/mol)
1,C1-S2-N4-C5 75°; S2-N4-C5-C6 132°; N4-C5-C6-O7 2°; C5-C6-O8-H22 -180°; N4-C5-C9-C10 148°; hydrogen bond N4-H···O7 2.13 Å,0.0
2,C1-S2-N4-C5 177°; S2-N4-C5-C6 -86°; N4-C5-C6-O7 -144°; C5-C6-O8-H22 5°; N4-C5-C9-C10 -109°; hydrogen bond O8-H···O3 1.71 Å,11.3
3,C1-S2-N4-C5 73°; S2-N4-C5-C6 130°; N4-C5-C6-O7 -175°; C5-C6-O8-H22 -180°; N4-C5-C9-C10 -25°,11.6
4,C1-S2-N4-C5 -177°; S2-N4-C5-C6 69°; N4-C5-C6-O7 -148°; C5-C6-O8-H22 177°; N4-C5-C9-C10 137°,18.9
5,C1-S2-N4-C5 176°; S2-N4-C5-C6 -95°; N4-C5-C6-O7 -15°; C5-C6-O8-H22 175°; N4-C5-C9-C10 -88°,19.1

**C[S@](=O)N[C@H](CC(=O)O)C(=O)O**

conformer,shape,energy above the lowest (kJ/mol)
1,C1-S2-N4-C5 76°; S2-N4-C5-C6 -116°; N4-C5-C6-C7 -64°; C5-C6-C7-O8 -23°; C6-C7-O9-H20 178°; hydrogen bond N4-H···O11 2.16 Å,0.0
2,C1-S2-N4-C5 71°; S2-N4-C5-C6 -144°; N4-C5-C6-C7 161°; C5-C6-C7-O8 -102°; C6-C7-O9-H20 -8°; hydrogen bond O9-H···O11 1.82 Å; hydrogen bond O12-H···O3 1.69 Å,2.9
3,C1-S2-N4-C5 -178°; S2-N4-C5-C6 -64°; N4-C5-C6-C7 -56°; C5-C6-C7-O8 -90°; C6-C7-O9-H20 -1°; hydrogen bond O9-H···O3 1.77 Å,3.4
4,C1-S2-N4-C5 -178°; S2-N4-C5-C6 -81°; N4-C5-C6-C7 -71°; C5-C6-C7-O8 -156°; C6-C7-O9-H20 180°,11.0
5,C1-S2-N4-C5 -176°; S2-N4-C5-C6 64°; N4-C5-C6-C7 56°; C5-C6-C7-O8 -123°; C6-C7-O9-H20 -180°,14.4

**C[S@](=O)N[C@@H](CC(=O)O)C(=O)O**

conformer,shape,energy above the lowest (kJ/mol)
1,C1-S2-N4-C5 180°; S2-N4-C5-C6 148°; N4-C5-C6-C7 64°; C5-C6-C7-O8 -15°; C6-C7-O9-H20 180°; hydrogen bond N4-H···O8 2.23 Å; hydrogen bond O12-H···O3 1.73 Å,0.0
2,C1-S2-N4-C5 58°; S2-N4-C5-C6 51°; N4-C5-C6-C7 62°; C5-C6-C7-O8 86°; C6-C7-O9-H20 5°; hydrogen bond O9-H···O3 1.74 Å,12.3
3,C1-S2-N4-C5 179°; S2-N4-C5-C6 143°; N4-C5-C6-C7 54°; C5-C6-C7-O8 -105°; C6-C7-O9-H20 -3°; hydrogen bond O9-H···O11 1.83 Å; hydrogen bond O12-H···O3 1.69 Å,15.4
4,C1-S2-N4-C5 76°; S2-N4-C5-C6 88°; N4-C5-C6-C7 -177°; C5-C6-C7-O8 2°; C6-C7-O9-H20 -180°,16.4
5,C1-S2-N4-C5 179°; S2-N4-C5-C6 83°; N4-C5-C6-C7 65°; C5-C6-C7-O8 17°; C6-C7-O9-H20 -178°,20.3